Conformers of C#CC[P@@H]C(C)=O (calculated, gas phase, atoms numbered as in the SMILES, hydrogens last, machine-learned potential, ±0.4 kJ/mol)

conformer,shape,relative energy (kJ/mol)
1,C2-C3-P4-C5 -64°; C3-P4-C5-C6 143°,0.0
2,C2-C3-P4-C5 -166°; C3-P4-C5-C6 156°,1.7
3,C2-C3-P4-C5 -50°; C3-P4-C5-C6 -45°,4.8
4,C2-C3-P4-C5 90°; C3-P4-C5-C6 171°,5.3
5,C2-C3-P4-C5 84°; C3-P4-C5-C6 -41°,8.9